Bond dissociation enthalpies (calculated, gas phase, 298.15 K, ±0.02 eV)

CN(C)COC(=O)NCC(=O)O

bond,radicals formed,bond dissociation enthalpy (eV)
C-N,[CH3] + C[N]COC(=O)NCC(=O)O,3.540
C-N,C[N]C + [CH2]OC(=O)NCC(=O)O,3.599
C-H,CN(C)COC(=O)N[CH]C(=O)O + [H],3.634
C-O,[CH2]N(C)C + [O]C(=O)NCC(=O)O,3.711
C-C,[CH2]NC(=O)OCN(C)C + O=[C]O,3.721
C-N,CN(C)COC([NH])=O + [CH2]C(=O)O,3.928
C-H,[CH2]N(C)COC(=O)NCC(=O)O + [H],4.111
C-H,CN(C)[CH]OC(=O)NCC(=O)O + [H],4.156
C-N,CN(C)CO[C]=O + [NH]CC(=O)O,4.289
C-O,CN(C)C[O] + O=[C]NCC(=O)O,4.290
N-H,CN(C)COC(=O)[N]CC(=O)O + [H],4.701
C-O,CN(C)COC(=O)NC[C]=O + [OH],4.751
O-H,CN(C)COC(=O)NCC([O])=O + [H],4.779

CN(C)COC(=O)NCC(N)=O

bond,radicals formed,bond dissociation enthalpy (eV)
C-N,[CH3] + C[N]COC(=O)NCC(N)=O,3.548
C-C,[CH2]NC(=O)OCN(C)C + N[C]=O,3.611
C-N,C[N]C + [CH2]OC(=O)NCC(N)=O,3.669
C-O,[CH2]N(C)C + NC(=O)CNC([O])=O,3.771
C-H,CN(C)COC(=O)N[CH]C(N)=O + [H],3.849
C-N,CN(C)COC([NH])=O + [CH2]C(N)=O,4.076
C-H,[CH2]N(C)COC(=O)NCC(N)=O + [H],4.112
C-H,CN(C)[CH]OC(=O)NCC(N)=O + [H],4.235
C-N,CN(C)CO[C]=O + [NH]CC(N)=O,4.307
C-O,CN(C)C[O] + NC(=O)CN[C]=O,4.359
C-N,CN(C)COC(=O)NC[C]=O + [NH2],4.414
N-H,CN(C)COC(=O)[N]CC(N)=O + [H],4.717
N-H,CN(C)COC(=O)NCC([NH])=O + [H],4.971

CN(C)COC(=O)NCCO

bond,radicals formed,bond dissociation enthalpy (eV)
C-C,[CH2]NC(=O)OCN(C)C + [CH2]O,3.606
C-N,[CH3] + C[N]COC(=O)NCCO,3.608
C-N,C[N]C + [CH2]OC(=O)NCCO,3.664
C-O,[CH2]N(C)C + [O]C(=O)NCCO,3.744
C-H,CN(C)COC(=O)NC[CH]O + [H],4.028
C-H,[CH2]N(C)COC(=O)NCCO + [H],4.065
C-H,CN(C)COC(=O)N[CH]CO + [H],4.096
C-O,[CH2]CNC(=O)OCN(C)C + [OH],4.188
C-H,CN(C)[CH]OC(=O)NCCO + [H],4.212
C-N,CN(C)COC([NH])=O + [CH2]CO,4.248
C-N,CN(C)CO[C]=O + [NH]CCO,4.339
C-O,CN(C)C[O] + O=[C]NCCO,4.346
O-H,CN(C)COC(=O)NCC[O] + [H],4.623
N-H,CN(C)COC(=O)[N]CCO + [H],4.656

CN(C)COC(=O)NCCl

bond,radicals formed,bond dissociation enthalpy (eV)
C-Cl,[CH2]NC(=O)OCN(C)C + [Cl],3.438
C-N,[CH3] + C[N]COC(=O)NCCl,3.602
C-N,C[N]C + [CH2]OC(=O)NCCl,3.641
C-O,[CH2]N(C)C + [O]C(=O)NCCl,3.775
C-H,[CH2]N(C)COC(=O)NCCl + [H],4.074
C-N,CN(C)COC([NH])=O + [CH2]Cl,4.108
C-H,CN(C)COC(=O)N[CH]Cl + [H],4.122
C-H,CN(C)[CH]OC(=O)NCCl + [H],4.187
C-N,CN(C)CO[C]=O + [NH]CCl,4.313
C-O,CN(C)C[O] + O=[C]NCCl,4.374
N-H,CN(C)COC(=O)[N]CCl + [H],4.752

CN(C)COC(=O)NCN

bond,radicals formed,bond dissociation enthalpy (eV)
C-N,[CH3] + C[N]COC(=O)NCN,3.510
C-N,C[N]C + [CH2]OC(=O)NCN,3.604
C-N,[CH2]NC(=O)OCN(C)C + [NH2],3.619
C-O,[CH2]N(C)C + NCNC([O])=O,3.710
C-N,CN(C)COC([NH])=O + [CH2]N,3.981
C-H,CN(C)COC(=O)N[CH]N + [H],3.982
C-H,[CH2]N(C)COC(=O)NCN + [H],4.080
C-H,CN(C)[CH]OC(=O)NCN + [H],4.219
C-O,CN(C)C[O] + NCN[C]=O,4.290
C-N,CN(C)CO[C]=O + [NH]CN,4.323
N-H,CN(C)COC(=O)NC[NH] + [H],4.427
N-H,CN(C)COC(=O)[N]CN + [H],4.692

CN(C)COC(=O)NCO

bond,radicals formed,bond dissociation enthalpy (eV)
C-N,[CH3] + C[N]COC(=O)NCO,3.553
C-N,C[N]C + [CH2]OC(=O)NCO,3.626
C-O,[CH2]N(C)C + [O]C(=O)NCO,3.759
C-O,[CH2]NC(=O)OCN(C)C + [OH],4.057
C-H,[CH2]N(C)COC(=O)NCO + [H],4.071
C-H,CN(C)COC(=O)N[CH]O + [H],4.094
C-H,CN(C)[CH]OC(=O)NCO + [H],4.176
C-N,CN(C)COC([NH])=O + [CH2]O,4.234
C-O,CN(C)C[O] + O=[C]NCO,4.357
C-N,CN(C)CO[C]=O + [NH]CO,4.367
O-H,CN(C)COC(=O)NC[O] + [H],4.631
N-H,CN(C)COC(=O)[N]CO + [H],4.712

CN(C)COC(=O)NCS

bond,radicals formed,bond dissociation enthalpy (eV)
C-S,[CH2]NC(=O)OCN(C)C + [SH],3.015
C-N,[CH3] + C[N]COC(=O)NCS,3.552
C-N,C[N]C + [CH2]OC(=O)NCS,3.623
C-O,[CH2]N(C)C + [O]C(=O)NCS,3.753
S-H,CN(C)COC(=O)NC[S] + [H],3.792
C-N,CN(C)COC([NH])=O + [CH2]S,3.898
C-H,CN(C)COC(=O)N[CH]S + [H],4.006
C-H,[CH2]N(C)COC(=O)NCS + [H],4.069
C-H,CN(C)[CH]OC(=O)NCS + [H],4.176
C-N,CN(C)CO[C]=O + [NH]CS,4.311
C-O,CN(C)C[O] + O=[C]NCS,4.343
N-H,CN(C)COC(=O)[N]CS + [H],4.669

CNC(=O)OCBr

bond,radicals formed,bond dissociation enthalpy (eV)
C-Br,[CH2]OC(=O)NC + [Br],2.874
C-O,CNC([O])=O + [CH2]Br,3.688
C-H,[CH2]NC(=O)OCBr + [H],3.999
C-O,CN[C]=O + [O]CBr,4.084
C-N,[CH3] + [NH]C(=O)OCBr,4.100
C-H,CNC(=O)O[CH]Br + [H],4.212
C-N,C[NH] + O=[C]OCBr,4.390
N-H,C[N]C(=O)OCBr + [H],4.599